# Isomers (computed, gas phase, 298.15 K, machine-learned potential, ±0.2 kcal/mol)

## C9H9NO3

isomer,ΔH relative to the lowest isomer listed (kcal/mol)
CO/C=C/c1cccc([N+](=O)[O-])c1,0.0
CO/C=C\c1cccc([N+](=O)[O-])c1,0.2

## C12H10FN

isomer,ΔH relative to the lowest isomer listed (kcal/mol)
N#Cc1ccc(/C=C/C=C/CF)cc1,0.0
N#Cc1ccc(/C=C/C=C\CF)cc1,1.9
N#Cc1ccc(/C=C\C=C\CF)cc1,2.6
N#Cc1ccc(/C=C\C=C/CF)cc1,4.3

## C11H21OP

isomer,ΔH relative to the lowest isomer listed (kcal/mol)
C=CO[C@@H](/C=C\P(C)C)C(C)(C)C,0.0
C=CO[C@@H](/C=C/P(C)C)C(C)(C)C,0.1

## C14H16N4O

isomer,ΔH relative to the lowest isomer listed (kcal/mol)
C=Cc1ccc(CCCc2n[nH]cc2/C=N/O)cn1,0.0
C=Cc1ccc(CCCc2n[nH]cc2/C=N\O)cn1,0.1

## C5H9NO3

isomer,ΔH relative to the lowest isomer listed (kcal/mol)
CC/C(=N/O)OC(C)=O,0.0
CC/C(=N\O)OC(C)=O,1.6

## C4H9NO2

isomer,ΔH relative to the lowest isomer listed (kcal/mol)
C/N=C(\CO)OC,0.0
C/N=C(/CO)OC,0.2

## C9H11N3S

isomer,ΔH relative to the lowest isomer listed (kcal/mol)
c1cc2c(cn1)S[C@@H]1NCNC[C@@H]21,0.0
c1cc2c(cn1)S[C@@H]1NCNC[C@H]21,1.0

## C11H13F3Si

isomer,ΔH relative to the lowest isomer listed (kcal/mol)
FC(F)(F)c1ccc([C@@H]2CC[C@H]2[SiH3])cc1,0.0
FC(F)(F)c1ccc([C@@H]2CC[C@@H]2[SiH3])cc1,0.5